# Reaction enthalpies from bond strengths, calculated (isolated molecules, 298.15 K, bond dissociation enthalpies in kJ/mol, from a machine-learned potential, ±2 kJ/mol)

CC(C)CC(=O)N=[N+]=[N-] + OO -> CC(C)O + [N-]=[N+]=NC(=O)CO: ΔH -213.1 kJ/mol
  broken: C-C in CC(C)CC(=O)N=[N+]=[N-] 351.1, O-O in OO 209.5
  formed: C-O in CC(C)O 398.9, C-O in [N-]=[N+]=NC(=O)CO 374.8